Electron affinities of radicals (computed, gas phase, 298.15 K, ±0.03 eV)

radical: anion | electron affinity (eV)
[O]C(=O)CCc1cccc(C(=O)O)c1: O=C([O-])CCc1cccc(C(=O)O)c1 | 3.692
O=C(O)[CH]Cc1cccc(C(=O)O)c1: O=C(O)[CH-]Cc1cccc(C(=O)O)c1 | 2.103
[O]C(=O)c1cccc(CCC(=O)O)c1: O=C(O)CCc1cccc(C(=O)[O-])c1 | 3.667